Heats of reaction (calculated, isolated molecules, 298.15 K, ±3 kJ/mol)

| reaction | type | heat of reaction (kJ/mol) | Gibbs energy of reaction (kJ/mol) |
| --- | --- | --- | --- |
| O=[N+]([O-])c1c(C(F)(F)F)cccc1C(F)(F)F + water (O) ⇌ FC(F)(F)c1cccc(C(F)(F)F)c1 + nitric acid (O[N+](=O)[O-]) | reverse of the nitration of the aromatic ring with nitric acid | 67.4 | 60.0 |
| C#CCC(Cl)c1ccccc1 + hydrogen chloride (Cl) ⇌ C#CCCc1ccccc1 + chlorine (ClCl) | reverse of the chlorination of a saturated carbon | 121.6 | 117.4 |
| CC(CC(C)CS(C)(=O)=O)=NO + water (O) ⇌ CC(=O)CC(C)CS(C)(=O)=O + hydroxylamine (NO) | reverse of the oxime formation | 36.0 | 32.3 |
| C=COCC(CBr)N(C)C ⇌ C=COCC(=C)N(C)C + hydrogen bromide (Br) | reverse of the addition of hydrogen bromide to the C=C bond | 44.0 | -2.3 |
| CC(=O)CC(=O)Nc1cccc(C(N)=O)c1 ⇌ CC(=O)CC(=O)Nc1cccc(C#N)c1 + water (O) | reverse of the addition of water to the C≡N bond | 76.6 | 29.3 |
| CC(=O)C(Br)CCCN ⇌ CC(=O)C=CCCN + hydrogen bromide (Br) | reverse of the addition of hydrogen bromide to the C=C bond | 57.9 | 12.0 |
| NC(=O)c1c(CO)coc1[N+](=O)[O-] + water (O) ⇌ NC(=O)c1cocc1CO + nitric acid (O[N+](=O)[O-]) | reverse of the nitration of the aromatic ring with nitric acid | 100.1 | 92.3 |
| CC(=O)N1CCC(Cl)C1 + hydrogen chloride (Cl) ⇌ CC(=O)N1CCCC1 + chlorine (ClCl) | reverse of the chlorination of a saturated carbon | 127.4 | 123.9 |